Tautomeric equilibria (computed, isolated molecules, 298.15 K, machine-learned potential, ±0.4 kcal/mol)

tautomer A	tautomer B	ΔH (A to B) (kcal/mol)	ΔG (A to B) (kcal/mol)	B at equilibrium (%)
CN1CCC(C(=O)O)C1	CN1CCC(=C(O)O)C1	25.9	24.4	<1